# Interaction energies, calculated (gas phase, molecules kept rigid in the shapes that they have in contact, zero with the same shapes far apart, ±0.004 eV)

## Cl/C=C/Br and CSC (dimethyl sulfide), H···S

| distance (Å) | interaction energy (eV) |
| --- | --- |
| 2.28 | -0.073 |
| 2.48 | -0.161 |
| 2.68 | -0.181 |
| 2.88 | -0.170 |
| 3.08 | -0.148 |
| 3.38 | -0.112 |
| 3.68 | -0.082 |
| 4.18 | -0.048 |
| 4.68 | -0.029 |
| 5.68 | -0.012 |
| 6.68 | -0.005 |
| 8.68 | -0.001 |

## O=C(S)CCO and CF (fluoromethane), C···F

| distance (Å) | interaction energy (eV) |
| --- | --- |
| 2.73 | -0.137 |
| 2.93 | -0.241 |
| 3.13 | -0.266 |
| 3.33 | -0.252 |
| 3.53 | -0.223 |
| 3.83 | -0.175 |
| 4.13 | -0.133 |
| 4.63 | -0.084 |
| 5.13 | -0.054 |
| 6.13 | -0.025 |
| 7.13 | -0.013 |
| 9.13 | -0.005 |

## N (ammonia) and S=C=S (carbon disulfide), N···S

| distance (Å) | interaction energy (eV) |
| --- | --- |
| 2.89 | -0.036 |
| 3.09 | -0.075 |
| 3.29 | -0.084 |
| 3.49 | -0.079 |
| 3.69 | -0.069 |
| 3.99 | -0.053 |
| 4.29 | -0.039 |
| 4.79 | -0.024 |
| 5.29 | -0.015 |
| 6.29 | -0.005 |
| 7.29 | -0.002 |
| 9.29 | -0.001 |

## CC(C)=O (acetone) and CP (methylphosphine), C···P

| distance (Å) | interaction energy (eV) |
| --- | --- |
| 3.02 | -0.095 |
| 3.22 | -0.161 |
| 3.42 | -0.176 |
| 3.62 | -0.167 |
| 3.82 | -0.148 |
| 4.12 | -0.116 |
| 4.42 | -0.088 |
| 4.92 | -0.056 |
| 5.42 | -0.036 |
| 6.42 | -0.016 |
| 7.42 | -0.008 |
| 9.42 | -0.003 |